Calculated bond dissociation enthalpy by substituent (isolated molecules, 298.15 K, ±2 kJ/mol)

| substituent | molecule | product | bond dissociation enthalpy (kJ/mol) |
| --- | --- | --- | --- |
| tert-butyl | CC(C)(C)CNC(=O)NCC(C)(C)C | CC(C)(C)C[NH] + CC(C)(C)CN[C]=O | 389.2 |
| H | CNC(=O)NCC(C)(C)C | C[NH] + CC(C)(C)CN[C]=O | 389.2 |
| methyl | CCNC(=O)NCC(C)(C)C | CC[NH] + CC(C)(C)CN[C]=O | 390.3 |
| ethyl | CCCNC(=O)NCC(C)(C)C | CCC[NH] + CC(C)(C)CN[C]=O | 390.5 |
| isopropyl | CC(C)CNC(=O)NCC(C)(C)C | CC(C)C[NH] + CC(C)(C)CN[C]=O | 390.9 |
| cyclopropyl | CC(C)(C)CNC(=O)NCC1CC1 | CC(C)(C)CN[C]=O + [NH]CC1CC1 | 391.5 |
| carbamoyl | CC(C)(C)CNC(=O)NCC(N)=O | CC(C)(C)CN[C]=O + [NH]CC(N)=O | 392.0 |
| vinyl | C=CCNC(=O)NCC(C)(C)C | C=CC[NH] + CC(C)(C)CN[C]=O | 392.7 |
| carboxy | CC(C)(C)CNC(=O)NCC(=O)O | CC(C)(C)CN[C]=O + [NH]CC(=O)O | 393.4 |
| methoxycarbonyl | COC(=O)CNC(=O)NCC(C)(C)C | COC(=O)C[NH] + CC(C)(C)CN[C]=O | 394.0 |
| cyano | CC(C)(C)CNC(=O)NCC#N | CC(C)(C)CN[C]=O + N#CC[NH] | 394.3 |
| methylthio | CSCNC(=O)NCC(C)(C)C | CSC[NH] + CC(C)(C)CN[C]=O | 394.6 |
| chloro | CC(C)(C)CNC(=O)NCCl | CC(C)(C)CN[C]=O + [NH]CCl | 394.8 |
| trifluoromethyl | CC(C)(C)CNC(=O)NCC(F)(F)F | CC(C)(C)CN[C]=O + [NH]CC(F)(F)F | 396.7 |
| nitro | CC(C)(C)CNC(=O)NC[N+](=O)[O-] | CC(C)(C)CN[C]=O + [NH]C[N+](=O)[O-] | 397.8 |
| phenyl | CC(C)(C)CNC(=O)NCc1ccccc1 | CC(C)(C)CN[C]=O + [NH]Cc1ccccc1 | 398.1 |
| hydroxy | CC(C)(C)CNC(=O)NCO | CC(C)(C)CN[C]=O + [NH]CO | 401.8 |
| dimethylamino | CN(C)CNC(=O)NCC(C)(C)C | CN(C)C[NH] + CC(C)(C)CN[C]=O | 403.5 |
| methylsulfonyl | CC(C)(C)CNC(=O)NCS(C)(=O)=O | CC(C)(C)CN[C]=O + CS(=O)(=O)C[NH] | 404.5 |
| acetamido | CC(=O)NCNC(=O)NCC(C)(C)C | CC(=O)NC[NH] + CC(C)(C)CN[C]=O | 408.7 |